Geometry and vibrations of C#C[C@H](C=C)O/C=C/OC(F)(F)F, C8H7F3O2 (calculated, isolated molecules, Å, at the energy minimum)

20
C#C[C@H](C=C)O/C=C/OC(F)(F)F
C -1.008 -3.244 1.364
C -0.357 0.548 -1.500
C 0.730 3.674 -0.430
H -1.105 -0.657 0.703
O 1.430 0.384 0.081
H 1.203 4.567 -0.810
C 0.384 1.217 -0.423
H 1.764 2.347 -1.703
F -2.240 -2.900 0.979
H -0.301 1.456 0.396
C -0.189 -1.107 1.048
F -1.104 -4.183 2.286
C 1.053 -0.706 0.785
O -0.334 -2.208 1.898
C -0.962 0.015 -2.395
H -0.004 3.794 0.355
H 1.900 -1.256 1.165
F -0.396 -3.756 0.298
H -1.495 -0.460 -3.181
C 1.033 2.474 -0.915

Frequencies (harmonic, cm-1): 19, 40, 56, 77, 90, 131, 163, 206, 251, 276, 330, 351, 403, 439, 464, 500, 563, 598, 630, 657, 675, 682, 689, 724, 796, 891, 904, 945, 956, 1005, 1009, 1028, 1162, 1191, 1210, 1230, 1258, 1308, 1310, 1324, 1335, 1346, 1357, 1466, 1700, 1722, 2175, 3026, 3151, 3186, 3224, 3240, 3247, 3460
Zero-point energy: 86.0 kcal/mol
Entropy at 298.15 K (vibrations below 60 cm^-1 counted as 60): 481.9 J/(mol K)
Rotational constants (GHz): 1.821, 0.350, 0.324